Reaction thermochemistry (computed, gas phase, 298.15 K, from a machine-learned potential, ±0.6 kcal/mol):

{"reaction": "CCC(C)(C)C(F)F + ClCl (chlorine) = CCC(C)(CCl)C(F)F + Cl (hydrogen chloride)", "type": "chlorination of a saturated carbon", "delta_h_kcal_per_mol": -27.0}
{"reaction": "CCC(C)(C)C(F)F + C (methane) = CC (ethane) + CC(C)(C)C(F)F", "type": "exchange of groups with methane", "delta_h_kcal_per_mol": 1.1}
{"reaction": "CCC(C)(C)C(F)F + ClCl (chlorine) = CC(C)(CCCl)C(F)F + Cl (hydrogen chloride)", "type": "chlorination of a saturated carbon", "delta_h_kcal_per_mol": -28.0}
{"reaction": "CCC(C)(C)C(F)F + C (methane) = CC(F)F + CCC(C)C", "type": "exchange of groups with methane", "delta_h_kcal_per_mol": 3.6}
{"reaction": "CCC(C)(C)C1CC1 + [H][H] (hydrogen) = CCC(C)(C)C(C)C", "type": "opening of the three-membered ring with hydrogen", "delta_h_kcal_per_mol": -35.6}
{"reaction": "CCC(C)(C)C1CC1 + C (methane) = CC (ethane) + CC(C)(C)C1CC1 (tert-butylcyclopropane)", "type": "exchange of groups with methane", "delta_h_kcal_per_mol": 1.6}
{"reaction": "CCC(C)(C)C1CC1 + ClCl (chlorine) = CC(C)(CCCl)C1CC1 + Cl (hydrogen chloride)", "type": "chlorination of a saturated carbon", "delta_h_kcal_per_mol": -29.0}
{"reaction": "CCC(C)(C)C1CC1 + [H][H] (hydrogen) = CCCC(C)(C)CC", "type": "opening of the three-membered ring with hydrogen", "delta_h_kcal_per_mol": -36.3}
{"reaction": "CCC(C)(C)C1CC1 + ClCl (chlorine) = CCC(C)(C)C1CC1Cl + Cl (hydrogen chloride)", "type": "chlorination of a saturated carbon", "delta_h_kcal_per_mol": -29.3}
{"reaction": "CCC(C)(C)C1CCC1 + ClCl (chlorine) = CC(C)(CCCl)C1CCC1 + Cl (hydrogen chloride)", "type": "chlorination of a saturated carbon", "delta_h_kcal_per_mol": -28.6}
{"reaction": "CCC(C)(C)C1CCC1 + [H][H] (hydrogen) = CCC(C)C(C)(C)CC", "type": "opening of the four-membered ring with hydrogen", "delta_h_kcal_per_mol": -32.2}
{"reaction": "CCC(C)(C)C1CCC1 + [H][H] (hydrogen) = CCCCC(C)(C)CC", "type": "opening of the four-membered ring with hydrogen", "delta_h_kcal_per_mol": -33.4}
{"reaction": "CCC(C)(C)C1CCC1 + ClCl (chlorine) = CCC(C)(C)C1CC(Cl)C1 + Cl (hydrogen chloride)", "type": "chlorination of a saturated carbon", "delta_h_kcal_per_mol": -32.6}
{"reaction": "CCC(C)(C)C1CCC1 + C (methane) = CC (ethane) + CCC(C)C1CCC1", "type": "exchange of groups with methane", "delta_h_kcal_per_mol": 3.3}
{"reaction": "CCC(C)(C)CC + ClCl (chlorine) = CCC(C)(C)CCCl + Cl (hydrogen chloride)", "type": "chlorination of a saturated carbon", "delta_h_kcal_per_mol": -28.7}
{"reaction": "CCC(C)(C)CC + ClCl (chlorine) = CCC(C)(CC)CCl + Cl (hydrogen chloride)", "type": "chlorination of a saturated carbon", "delta_h_kcal_per_mol": -29.1}
{"reaction": "CCC(C)(C)CC + C (methane) = CC (ethane) + CCC(C)(C)C", "type": "exchange of groups with methane", "delta_h_kcal_per_mol": 1.7}
{"reaction": "CCC(C)(C)CC#N + C (methane) = CCC#N + CCC(C)C", "type": "exchange of groups with methane", "delta_h_kcal_per_mol": 5.9}
{"reaction": "CCC(C)(C)CC#N + ClCl (chlorine) = CC(C)(CC#N)CCCl + Cl (hydrogen chloride)", "type": "chlorination of a saturated carbon", "delta_h_kcal_per_mol": -27.5}
{"reaction": "CCC(C)(C)CC#N + O (water) = CCC(C)(C)CC(N)=O", "type": "addition of water to the C≡N bond", "delta_h_kcal_per_mol": -15.0}
{"reaction": "CCC(C)(C)CC#N + C (methane) = C#N (hydrogen cyanide) + CCC(C)(C)CC", "type": "exchange of groups with methane", "delta_h_kcal_per_mol": 12.2}
{"reaction": "CCC(C)(C)CC#N + ClCl (chlorine) = CCC(C)(C)C(Cl)C#N + Cl (hydrogen chloride)", "type": "chlorination of a saturated carbon", "delta_h_kcal_per_mol": -24.0}
{"reaction": "CCC(C)(C)CC(=O)O + ClCl (chlorine) = CCC(C)(C)C(Cl)C(=O)O + Cl (hydrogen chloride)", "type": "chlorination of a saturated carbon", "delta_h_kcal_per_mol": -25.6}
{"reaction": "CCC(C)(C)CC(=O)O + CN (methylamine) = CCC(C)(C)CC(=O)NC + O (water)", "type": "condensation of the acid with methylamine", "delta_h_kcal_per_mol": -6.5}
{"reaction": "CCC(C)(C)CC(=O)O + C (methane) = CC (ethane) + CC(C)(C)CC(=O)O", "type": "exchange of groups with methane", "delta_h_kcal_per_mol": 1.6}
{"reaction": "CCC(C)(C)CC(=O)O + ClCl (chlorine) = CC(C)(CCCl)CC(=O)O + Cl (hydrogen chloride)", "type": "chlorination of a saturated carbon", "delta_h_kcal_per_mol": -28.4}
{"reaction": "CCC(C)(C)CC(=O)O + CO (methanol) = CCC(C)(C)CC(=O)OC + O (water)", "type": "esterification with methanol", "delta_h_kcal_per_mol": -5.1}
{"reaction": "CCC(C)(C)CC(=O)O = CCC(C)(C)C + O=C=O (carbon dioxide)", "type": "loss of carbon dioxide", "delta_h_kcal_per_mol": -7.5}
{"reaction": "CCC(C)(C)CC(=O)O + C (methane) = CC(=O)O (acetic acid) + CCC(C)(C)C", "type": "exchange of groups with methane", "delta_h_kcal_per_mol": 1.6}
{"reaction": "CCC(C)(C)CC(C)=O + ClCl (chlorine) = CCC(C)(CCl)CC(C)=O + Cl (hydrogen chloride)", "type": "chlorination of a saturated carbon", "delta_h_kcal_per_mol": -29.6}
{"reaction": "CCC(C)(C)CC(C)=O + ClCl (chlorine) = CC(=O)CC(C)(C)CCCl + Cl (hydrogen chloride)", "type": "chlorination of a saturated carbon", "delta_h_kcal_per_mol": -28.3}
{"reaction": "CCC(C)(C)CC(C)=O + [H][H] (hydrogen) = CCC(C)(C)CC(C)O", "type": "hydrogenation of the C=O bond", "delta_h_kcal_per_mol": -12.5}
{"reaction": "CCC(C)(C)CC(C)=O + C (methane) = CC(=O)CC(C)C + CCC (propane)", "type": "exchange of groups with methane", "delta_h_kcal_per_mol": 3.1}
{"reaction": "CCC(C)(C)CC(C)=O + NO (hydroxylamine) = CCC(C)(C)CC(C)=NO + O (water)", "type": "oxime formation", "delta_h_kcal_per_mol": -10.9}
{"reaction": "CCC(C)(C)CC(C)=O + C#N (hydrogen cyanide) = CCC(C)(C)CC(C)(O)C#N", "type": "addition of hydrogen cyanide to the carbonyl group", "delta_h_kcal_per_mol": -8.1}
{"reaction": "CCC(C)(C)CC(C)=O + CN (methylamine) = CCC(C)(C)CC(C)=NC + O (water)", "type": "imine formation with methylamine", "delta_h_kcal_per_mol": 0.1}
{"reaction": "CCC(C)(C)CC(C)=O + O (water) = CCC(C)(C)CC(C)(O)O", "type": "hydration of the carbonyl group", "delta_h_kcal_per_mol": -2.4}
{"reaction": "CCC(C)(C)CCO + C (methane) = CCC(C)C + CCCO (1-propanol)", "type": "exchange of groups with methane", "delta_h_kcal_per_mol": 3.3}
{"reaction": "CCC(C)(C)CCO + ClCl (chlorine) = CCC(C)(C)CC(O)Cl + Cl (hydrogen chloride)", "type": "chlorination of a saturated carbon", "delta_h_kcal_per_mol": -34.5}
{"reaction": "CCC(C)(C)CCO = CCC(C)(C)CC=O + [H][H] (hydrogen)", "type": "loss of hydrogen from the alcohol", "delta_h_kcal_per_mol": 16.0}
{"reaction": "CCC(C)(C)CCO + ClCl (chlorine) = CCC(C)(CCl)CCO + Cl (hydrogen chloride)", "type": "chlorination of a saturated carbon", "delta_h_kcal_per_mol": -29.0}
{"reaction": "CCC(C)(C)CCO = C=CC(C)(C)CC + O (water)", "type": "loss of water", "delta_h_kcal_per_mol": 6.9}
{"reaction": "CCC(C)(C)CO + ClCl (chlorine) = CC(Cl)C(C)(C)CO + Cl (hydrogen chloride)", "type": "chlorination of a saturated carbon", "delta_h_kcal_per_mol": -32.3}
{"reaction": "CCC(C)(C)CO + ClCl (chlorine) = CCC(C)(CO)CCl + Cl (hydrogen chloride)", "type": "chlorination of a saturated carbon", "delta_h_kcal_per_mol": -29.5}
{"reaction": "CCC(C)(C)CO = CCC(C)(C)C=O + [H][H] (hydrogen)", "type": "loss of hydrogen from the alcohol", "delta_h_kcal_per_mol": 16.2}
{"reaction": "CCC(C)(C)CO + C (methane) = CC(C)CO + CCC (propane)", "type": "exchange of groups with methane", "delta_h_kcal_per_mol": 4.2}
{"reaction": "CCC(C)(C)CO + C (methane) = CCC(C)(C)C + CO (methanol)", "type": "exchange of groups with methane", "delta_h_kcal_per_mol": 5.5}
{"reaction": "CCC(C)(C)COC + ClCl (chlorine) = CCC(C)(C)COCCl + Cl (hydrogen chloride)", "type": "chlorination of a saturated carbon", "delta_h_kcal_per_mol": -32.2}
{"reaction": "CCC(C)(C)COC + C (methane) = CCC(C)(C)C + COC (dimethyl ether)", "type": "exchange of groups with methane", "delta_h_kcal_per_mol": 5.9}
{"reaction": "CCC(C)(C)COC + C (methane) = CC (ethane) + COCC(C)(C)C", "type": "exchange of groups with methane", "delta_h_kcal_per_mol": 1.7}
{"reaction": "CCC(C)(C)COC + ClCl (chlorine) = CCC(C)(CCl)COC + Cl (hydrogen chloride)", "type": "chlorination of a saturated carbon", "delta_h_kcal_per_mol": -29.2}
{"reaction": "CCC(C)(C)Cl + ClCl (chlorine) = CC(C)(Cl)CCCl + Cl (hydrogen chloride)", "type": "chlorination of a saturated carbon", "delta_h_kcal_per_mol": -27.9}
{"reaction": "CCC(C)(C)Cl = CC=C(C)C + Cl (hydrogen chloride)", "type": "loss of hydrogen chloride", "delta_h_kcal_per_mol": 16.5}
{"reaction": "CCC(C)(C)Cl + C (methane) = CC (ethane) + CC(C)(C)Cl", "type": "exchange of groups with methane", "delta_h_kcal_per_mol": 2.2}
{"reaction": "CCC(C)(C)Cl = C=C(C)CC + Cl (hydrogen chloride)", "type": "loss of hydrogen chloride", "delta_h_kcal_per_mol": 17.7}
{"reaction": "CCC(C)(C)Cl + O (water) = CCC(C)(C)O + Cl (hydrogen chloride)", "type": "exchange of chlorine for hydroxyl", "delta_h_kcal_per_mol": 5.2}
{"reaction": "CCC(C)(C)Cl + ClCl (chlorine) = CC(Cl)C(C)(C)Cl + Cl (hydrogen chloride)", "type": "chlorination of a saturated carbon", "delta_h_kcal_per_mol": -30.1}
{"reaction": "CCC(C)(C)Cl + C (methane) = CC(C)Cl + CCC (propane)", "type": "exchange of groups with methane", "delta_h_kcal_per_mol": 5.9}
{"reaction": "CCC(C)(C)F + ClCl (chlorine) = CC(Cl)C(C)(C)F + Cl (hydrogen chloride)", "type": "chlorination of a saturated carbon", "delta_h_kcal_per_mol": -30.3}
{"reaction": "CCC(C)(C)F + C (methane) = CC (ethane) + CCC(C)F", "type": "exchange of groups with methane", "delta_h_kcal_per_mol": 7.0}
{"reaction": "CCC(C)(C)F + C (methane) = CC (ethane) + CC(C)(C)F", "type": "exchange of groups with methane", "delta_h_kcal_per_mol": 1.9}
{"reaction": "CCC(C)(C)F + ClCl (chlorine) = CCC(C)(F)CCl + Cl (hydrogen chloride)", "type": "chlorination of a saturated carbon", "delta_h_kcal_per_mol": -27.5}